Acidities (calculated, gas phase, 298.15 K, from a machine-learned potential, ±0.02 eV)

CCN(c1cnc(C(C)CNN)nn1)c1cnns1

ion formed: atom | deprotonation enthalpy (eV)
CCN(c1cnc(C(C)CN[NH-])nn1)c1cnns1: N | 15.674
CCN(c1cnc(C(C)C[N-]N)nn1)c1cnns1: N | 15.686

COC1CC(CN)CCC1=O

COC1CC(CN)C[CH-]C1=O: C | 15.699
CO[C-]1CC(CN)CCC1=O: C | 15.824
COC1CC(C[NH-])CCC1=O: N | 16.859

CCC1CCCC1C(=O)OC

CCC1CCC[C-]1C(=O)OC: C | 16.048

CCCOC(=O)C(O)CN

CCCOC(=O)C([O-])CN: O | 15.768
CCCOC(=O)[C-](O)CN: C | 15.931

CC(=O)N=Cc1cccs1

[CH2-]C(=O)N=Cc1cccs1: C | 15.566

C#CCOC(=O)NCC(C)=O

C#CCOC(=O)[N-]CC(C)=O: N | 15.115
C#CCOC(=O)N[CH-]C(C)=O: C | 15.282
C#CCOC(=O)NCC([CH2-])=O: C | 15.379
[C-]#CCOC(=O)NCC(C)=O: C | 16.048

CC(S)CC(C)(C)C

CC([S-])CC(C)(C)C: S | 15.260